## Calculated conformers (isolated molecules, atoms numbered as in the SMILES, hydrogens last, from a machine-learned potential, ±0.1 kcal/mol)

### CO[C@H]1CCC[C@H](CCN2CCCCC2)[C@]1(N(C)C)C(C)(C)C

| conformer | shape | energy above the lowest (kcal/mol) |
| --- | --- | --- |
| 1 | C1-O2-C3-C4 79°; C6-C7-C8-C9 64°; C7-C8-C9-N10 62°; C8-C9-N10-C11 83°; C7-C16-N17-C18 -57°; O2 on C3 equatorial; C8 on C7 axial; N17 on C16 axial; C20 on C16 equatorial; C9 on N10 equatorial | 0.00 |
| 2 | C1-O2-C3-C4 79°; C6-C7-C8-C9 57°; C7-C8-C9-N10 162°; C8-C9-N10-C11 -167°; C7-C16-N17-C18 157° | 6.80 |
| 3 | C1-O2-C3-C4 136°; C6-C7-C8-C9 83°; C7-C8-C9-N10 -175°; C8-C9-N10-C11 -159°; C7-C16-N17-C18 177°; O2 on C3 axial; C8 on C7 equatorial; N17 on C16 equatorial; C20 on C16 axial; C9 on N10 equatorial | 9.46 |
| 4 | C1-O2-C3-C4 73°; C6-C7-C8-C9 78°; C7-C8-C9-N10 -69°; C8-C9-N10-C11 172°; C7-C16-N17-C18 162° | 10.41 |

### CO[C@H]1CCC[C@@H](CCO)C1

| conformer | shape | energy above the lowest (kcal/mol) |
| --- | --- | --- |
| 1 | C1-O2-C3-C4 162°; C6-C7-C8-C9 -178°; C7-C8-C9-O10 57°; C8-C9-O10-H27 176°; O2 on C3 equatorial; C8 on C7 equatorial | 0.00 |
| 2 | C1-O2-C3-C4 74°; C6-C7-C8-C9 -62°; C7-C8-C9-O10 -57°; C8-C9-O10-H27 -62°; O2 on C3 equatorial; C8 on C7 equatorial | 0.17 |
| 3 | C1-O2-C3-C4 74°; C6-C7-C8-C9 -177°; C7-C8-C9-O10 60°; C8-C9-O10-H27 -67°; O2 on C3 equatorial; C8 on C7 equatorial | 0.33 |
| 4 | C1-O2-C3-C4 163°; C6-C7-C8-C9 -60°; C7-C8-C9-O10 -61°; C8-C9-O10-H27 66°; O2 on C3 equatorial; C8 on C7 equatorial | 0.44 |
| 5 | C1-O2-C3-C4 162°; C6-C7-C8-C9 -176°; C7-C8-C9-O10 62°; C8-C9-O10-H27 -65°; O2 on C3 equatorial; C8 on C7 equatorial | 0.49 |

### CO[C@H]1CCC[C@H](Cl)SC[C@H]1N[C@@H]1OCN[C@@H]2CCC[C@H]21

| conformer | shape | energy above the lowest (kcal/mol) |
| --- | --- | --- |
| 1 | C1-O2-C3-C4 150°; C10-C11-N12-C13 -102°; C11-N12-C13-O14 52°; N12 on C13 equatorial; C18 on C17 equatorial; C20 on C21 equatorial | 0.00 |
| 2 | C1-O2-C3-C4 83°; C10-C11-N12-C13 -142°; C11-N12-C13-O14 -61°; N12 on C13 equatorial; C18 on C17 equatorial; C20 on C21 equatorial; hydrogen bond N12-H···O2 2.16 Å | 0.53 |
| 3 | C1-O2-C3-C4 173°; C10-C11-N12-C13 -54°; C11-N12-C13-O14 71°; N12 on C13 equatorial; C18 on C17 equatorial; C20 on C21 equatorial | 2.76 |
| 4 | C1-O2-C3-C4 147°; C10-C11-N12-C13 48°; C11-N12-C13-O14 -85° | 3.11 |
| 5 | C1-O2-C3-C4 153°; C10-C11-N12-C13 180°; C11-N12-C13-O14 -153°; N12 on C13 equatorial; C18 on C17 equatorial; C20 on C21 equatorial | 3.43 |

### CO[C@H]1CCC[C@@H](Cl)SC[C@H]1N[C@H]1OCN[C@H]2CCC[C@H]12

| conformer | shape | energy above the lowest (kcal/mol) |
| --- | --- | --- |
| 1 | C1-O2-C3-C4 78°; C10-C11-N12-C13 67°; C11-N12-C13-O14 98°; N12 on C13 equatorial; C18 on C17 equatorial; C20 on C21 equatorial | 0.00 |
| 2 | C1-O2-C3-C4 80°; C10-C11-N12-C13 -76°; C11-N12-C13-O14 83°; N12 on C13 equatorial; C18 on C17 equatorial; C20 on C21 equatorial; hydrogen bond N12-H···O2 2.14 Å | 1.32 |
| 3 | C1-O2-C3-C4 71°; C10-C11-N12-C13 -83°; C11-N12-C13-O14 58° | 2.91 |
| 4 | C1-O2-C3-C4 167°; C10-C11-N12-C13 -67°; C11-N12-C13-O14 167°; N12 on C13 equatorial; C18 on C17 equatorial; C20 on C21 equatorial | 4.15 |
| 5 | C1-O2-C3-C4 160°; C10-C11-N12-C13 -75°; C11-N12-C13-O14 82°; N12 on C13 equatorial; C18 on C17 equatorial; C20 on C21 equatorial | 4.33 |

### CO[C@H]1CCC[C@@H](Cl)SC[C@H]1N[C@H]1OCN[C@@H]2CCC[C@H]21

| conformer | shape | energy above the lowest (kcal/mol) |
| --- | --- | --- |
| 1 | C1-O2-C3-C4 161°; C10-C11-N12-C13 -70°; C11-N12-C13-O14 95°; N12 on C13 axial; C18 on C17 equatorial; C20 on C21 equatorial | 0.00 |
| 2 | C1-O2-C3-C4 70°; C10-C11-N12-C13 -151°; C11-N12-C13-O14 67°; N12 on C13 axial; C18 on C17 equatorial; C20 on C21 equatorial | 0.79 |
| 3 | C1-O2-C3-C4 76°; C10-C11-N12-C13 69°; C11-N12-C13-O14 94°; N12 on C13 axial; C18 on C17 equatorial; C20 on C21 equatorial | 1.41 |
| 4 | C1-O2-C3-C4 74°; C10-C11-N12-C13 -91°; C11-N12-C13-O14 59° | 2.92 |
| 5 | C1-O2-C3-C4 167°; C10-C11-N12-C13 -166°; C11-N12-C13-O14 58° | 4.52 |

### CO[C@H]1CCC[C@@H](Cl)SC[C@H]1N[C@@H]1OCN[C@H]2CCC[C@H]21

| conformer | shape | energy above the lowest (kcal/mol) |
| --- | --- | --- |
| 1 | C1-O2-C3-C4 80°; C10-C11-N12-C13 84°; C11-N12-C13-O14 -68°; N12 on C13 axial; C18 on C17 equatorial; C20 on C21 axial | 0.00 |
| 2 | C1-O2-C3-C4 164°; C10-C11-N12-C13 -94°; C11-N12-C13-O14 -71°; N12 on C13 axial; C18 on C17 equatorial; C20 on C21 axial | 0.18 |
| 3 | C1-O2-C3-C4 172°; C10-C11-N12-C13 -73°; C11-N12-C13-O14 -60°; hydrogen bond N12-H···O2 2.27 Å | 2.66 |
| 4 | C1-O2-C3-C4 71°; C10-C11-N12-C13 -71°; C11-N12-C13-O14 57° | 3.99 |
| 5 | C1-O2-C3-C4 91°; C10-C11-N12-C13 -151°; C11-N12-C13-O14 -68° | 4.31 |